# Bond strengths of CC(=O)NC1COC(F)C1, calculated (isolated molecules, 298.15 K, ±0.5 kcal/mol)

| bond | radicals formed | bond dissociation enthalpy (kcal/mol) |
| --- | --- | --- |
| C-F | CC(=O)NC1C[CH]OC1 + fluorine atom, [F] | 118.5 |
| N-H | CC(=O)[N]C1COC(F)C1 + hydrogen atom, [H] | 108.7 |
| C-H | CC(=O)NC1[CH]C(F)OC1 + hydrogen atom, [H] | 101.9 |
| C-H | CC(=O)NC1CO[C](F)C1 + hydrogen atom, [H] | 101.3 |
| C-H | [CH2]C(=O)NC1COC(F)C1 + hydrogen atom, [H] | 98.4 |
| C-N | acetyl radical, C[C]=O + [NH]C1COC(F)C1 | 98.1 |
| C-H | CC(=O)NC1[CH]OC(F)C1 + hydrogen atom, [H] | 96.8 |
| C-N | CC([NH])=O + FC1C[CH]CO1 | 95.7 |
| C-H | CC(=O)N[C]1COC(F)C1 + hydrogen atom, [H] | 95.6 |
| C-C | methyl radical, [CH3] + O=[C]NC1COC(F)C1 | 89.0 |